**Calculated geometry (isolated molecules, Å, at the energy minimum)**

c1ccc(CC[C@H]2CCC[C@@H]3COCC[C@@H]3CC2)cc1, C19H28O:

Rotational constants (GHz): 0.608, 0.162, 0.155

48
c1ccc(CC[C@H]2CCC[C@@H]3COCC[C@@H]3CC2)cc1 C19H28O
H -0.3271 5.4922 -1.0509
H 1.4155 -3.9165 1.9615
H -3.7234 0.8722 -0.2368
H 1.0944 2.3938 1.0190
H 0.0875 -3.9160 -1.2820
C -2.2117 2.3278 0.0381
C 3.7991 -2.8768 -1.2304
H 0.3506 3.8676 -1.2398
H 0.3466 1.5177 -0.2797
O -1.6742 4.0868 -1.5657
H 1.3780 -3.8608 -3.3814
H -1.4996 4.8160 0.9886
C -0.6820 4.1836 0.6359
H 4.8420 -2.5924 -1.2093
H 0.2216 4.4786 1.1743
C 1.1285 -3.6188 -1.2642
H -1.1220 2.1287 -1.8365
H 0.1749 -1.9404 2.7474
H -1.2006 0.1458 -1.2299
C 0.1987 0.5446 1.6534
H -2.8390 2.5045 -2.0211
C 3.1942 -3.2163 -2.4376
C -0.5032 4.4376 -0.8496
C 0.2105 1.8049 0.7647
H -0.6546 0.5766 2.3378
H -0.0578 -3.7028 1.0452
H -2.6212 -0.8375 -1.0920
H -1.3362 2.6452 1.9643
H -1.8254 -1.4215 1.3003
H 0.8519 -0.7124 0.0480
H 1.7755 -1.5336 2.1643
C 0.9256 -3.2697 1.2303
H -2.8265 0.6587 1.2387
C -1.0153 2.7145 0.9198
H 1.0853 0.5706 2.2904
C 1.8567 -3.5907 -2.4505
H -3.0394 2.9684 0.3609
H 3.5467 -2.6414 0.8838
C -1.1891 -1.2195 0.4302
C 3.0665 -2.9054 -0.0504
H -1.0844 -2.1684 -0.0982
C 1.7189 -3.2735 -0.0501
C 0.7868 -1.8713 1.8421
C -2.7118 0.8855 0.1752
C -1.9543 2.7062 -1.4171
C -1.9142 -0.2492 -0.5055
H 3.7624 -3.1925 -3.3566
C 0.1946 -0.8007 0.9214

O=C1C[C@H](O)C(=O)N1, C4H5NO3:

Rotational constants (GHz): 3.752, 1.831, 1.281

13
O=C1C[C@H](O)C(=O)N1 C4H5NO3
O 1.5472 -0.6775 2.1511
C -0.3087 -0.2056 -0.8728
C -1.0580 0.5412 0.2258
O -0.1587 0.5909 -2.0173
C 0.8200 -0.3601 1.2496
H 1.3828 -1.5622 -0.4444
O -2.0442 1.2159 0.0709
N -0.3961 0.3013 1.4086
H 1.7873 0.1529 -0.5717
H -0.8840 -1.1117 -1.0927
H -1.0012 1.0322 -2.1695
C 1.0294 -0.5566 -0.2397
H -0.7156 0.6393 2.3023

C[C@H](NO)C(C)(C)c1nncc2nccnc12, C11H15N5O:

Rotational constants (GHz): 0.789, 0.399, 0.346

32
C[C@H](NO)C(C)(C)c1nncc2nccnc12 C11H15N5O
H 0.0976 2.0851 1.0686
H 3.1168 0.3884 -1.6736
N -2.4750 -1.3622 -1.5000
N -0.6710 0.0313 1.9523
O 1.6999 -1.6993 -1.6281
C -1.2877 -0.3990 0.8212
C 0.4000 0.8501 -0.7162
H -3.8368 -2.3213 -0.3223
N -1.3811 -0.5400 -1.5679
H -0.7259 -0.0466 3.9987
H -0.7173 2.6769 -0.3884
C -2.4094 -1.2295 0.8885
H 0.8107 -1.9391 -1.9071
H 3.0334 1.7460 -0.5425
H 3.7883 0.2340 -0.0484
C 0.5662 1.1571 -2.2078
N -2.9576 -1.6341 2.0624
C 0.1852 2.1970 -0.0078
C -2.9678 -1.6764 -0.3367
H 0.7899 0.2750 -2.7969
C -2.3498 -1.2000 3.1407
H 1.5931 0.2813 0.9681
N 1.5033 -1.3218 -0.2551
H 1.0233 2.8595 -0.2241
C 2.9721 0.6619 -0.6317
C -1.2022 -0.3725 3.0825
C -0.8073 -0.0559 -0.4919
H 2.2937 -1.7573 0.2081
H -0.3474 1.6011 -2.5983
H 1.3750 1.8758 -2.3320
H -2.7546 -1.4996 4.0988
C 1.6422 0.1339 -0.1129

O=C(Cc1ccnnn1)c1cc(NO)c(B(O)O)nn1, C9H9BN6O4:

Rotational constants (GHz): 0.518, 0.219, 0.180

29
O=C(Cc1ccnnn1)c1cc(NO)c(B(O)O)nn1 C9H9BN6O4
N -0.9267 -0.3536 -0.1100
O 1.7539 -3.4955 2.4137
O -0.3102 -2.6421 3.1815
O 0.0669 0.5359 -3.3370
N -0.7514 4.0545 1.1915
H -3.4604 2.5485 -0.1140
N 0.1601 3.6071 0.3513
C -2.4329 2.8569 0.0083
O 3.3808 -2.5402 -1.1723
B 0.6705 -2.6812 2.2561
N -0.6140 -1.1348 0.9133
H 1.7930 -0.8209 -2.0445
C 0.5486 -1.7971 0.9594
H -0.9963 -2.0319 2.8796
H 4.1785 -2.0060 -1.1235
H 1.7114 -4.0021 3.2281
H 2.7483 -3.1221 0.6281
N 2.7356 -2.2903 0.0534
C 1.1562 -0.9275 -1.1811
C -0.4919 0.6018 -2.2677
H -2.7193 4.0909 1.7563
N -0.1603 2.8091 -0.6545
C 1.5007 -1.6967 -0.0822
C -1.6641 1.5311 -2.0202
H -2.5620 0.9367 -1.8518
C -2.0293 3.6901 1.0275
C -1.4281 2.4258 -0.8407
H -1.7940 2.1261 -2.9235
C -0.0637 -0.2725 -1.1253

Nc1ccc(CO[SiH2]C2CCC2)cc1, C11H17NOSi:

Rotational constants (GHz): 0.823, 0.466, 0.342

31
Nc1ccc(CO[SiH2]C2CCC2)cc1 C11H17NOSi
H -2.7589 2.2986 -0.9058
H 1.6596 1.2034 -2.7172
H -2.4735 -0.6433 1.7989
H 0.2700 -0.8994 1.6814
Si -2.4451 -1.0183 0.3610
C 1.4264 2.1952 0.5100
H -1.1528 -3.2771 1.6817
H 1.3315 -3.1558 1.8707
C 2.0224 1.8779 -0.7092
C -0.7682 1.6958 -0.3884
H -3.5399 -1.9639 0.0679
C 0.8611 -2.8693 0.9319
C -0.1651 1.3771 -1.6066
H 3.8817 2.5273 -0.2198
C 0.0479 2.0987 0.6628
C -0.6237 -3.2335 0.7271
H 1.1624 -0.7561 0.1588
H -2.5335 1.8774 0.7938
H -0.8632 -4.1261 0.1537
H 2.0443 2.5027 1.3438
C -0.8218 -1.8528 0.0272
C 0.4857 -1.3873 0.7296
C -2.2601 1.6043 -0.2296
C 1.2078 1.4610 -1.7677
O -2.7713 0.3159 -0.5428
H 3.7245 2.0426 -1.8015
H -0.6461 -1.9585 -1.0462
H 1.4666 -3.2344 0.1032
H -0.7828 1.0522 -2.4338
H -0.3967 2.3402 1.6202
N 3.4106 1.9054 -0.8553